Tautomers, calculated (gas phase, 298.15 K, from a machine-learned potential, ±2 kJ/mol)

| tautomer A | tautomer B | ΔH (A to B) (kJ/mol) | ΔG (A to B) (kJ/mol) |
| --- | --- | --- | --- |
| CC(C)(C)C=C(O)C(O)=CCN | CC(C)(C)CC(=O)C(=O)CCN | -58 | -59 |
| CC(C)(C)CC(=O)C(O)=CCN | CC(C)(C)CC(=O)C(=O)CCN | -13 | -13 |
| CC(C)(C)C=C(O)C(=O)CCN | CC(C)(C)CC(=O)C(=O)CCN | -9 | -10 |
| C=CC(=CO)NC=COC | C=CC(C=O)NC=COC | -9 | -11 |
| C=CCC(=O)Cc1ccncc1 | C=CCC(O)=Cc1ccncc1 | 25 | 27 |
| CC=CC(O)=Cc1ccncc1 | C=CCC(O)=Cc1ccncc1 | 20 | 21 |
| C=CCC(=O)C=C1C=CNC=C1 | C=CCC(O)=Cc1ccncc1 | -22 | -21 |
| CC=CC(=O)Cc1ccncc1 | C=CCC(O)=Cc1ccncc1 | 43 | 45 |
| C=C(O)NC(CC=C(C)O)Cc1ccccc1 | CC(=O)CCC(Cc1ccccc1)NC(C)=O | -156 | -161 |
| C=C(O)NC(CCC(C)=O)Cc1ccccc1 | CC(=O)CCC(Cc1ccccc1)NC(C)=O | -108 | -112 |
| C=C(O)CCC(Cc1ccccc1)N=C(C)O | CC(=O)CCC(Cc1ccccc1)NC(C)=O | -107 | -113 |
| C=C(O)CCC(Cc1ccccc1)NC(C)=O | CC(=O)CCC(Cc1ccccc1)NC(C)=O | -48 | -55 |
| COCCCC=C(C)O | COCCCCC(C)=O | -26 | -33 |
| C=C(O)CCCCOC | COCCCCC(C)=O | -55 | -63 |
| O=CC1CCNC1C=C1NC=CN1 | O=CC1CCNC1Cc1ncc[nH]1 | -110 | -107 |
| OC=C1CCNC1Cc1ncc[nH]1 | O=CC1CCNC1Cc1ncc[nH]1 | -27 | -28 |
| OC=C1CCNC1C=C1NC=CN1 | O=CC1CCNC1Cc1ncc[nH]1 | -138 | -136 |
| N=C(O)c1ccccc1C(=O)O | NC(=O)c1ccccc1C(=O)O | -54 | -53 |
| OCC1CC(C2CC2)=C(O)O1 | O=C1OC(CO)CC1C1CC1 | -96 | -96 |